# Proton affinities (computed, gas phase, 298.15 K, ±0.5 kcal/mol)

## Nc1ccc(C2CCN=N2)cc1

ion formed: atom; proton affinity (kcal/mol)
[NH3+]c1ccc(C2CCN=N2)cc1: N; 210.3

## Cc1csc(C2CC2)n1

Cc1csc(C2CC2)[nH+]1: N; 225.3

## COP(C)(=O)OCCl

COP(C)(=[OH+])OCCl: O; 209.2
C[OH+]P(C)(=O)OCCl: O; 183.3
COP(C)(=O)[OH+]CCl: O; 177.9

## C#Cc1ccc(CN)nc1

C#Cc1ccc(CN)[nH+]c1: N; 232.0
C#Cc1ccc(C[NH3+])nc1: N; 226.5

## CCc1ccnc(C#N)n1

CCc1cc[nH+]c(C#N)n1: N; 205.2
CCc1ccnc(C#N)[nH+]1: N; 205.2
CCc1ccnc(C#[NH+])n1: N; 191.0